Isomers of C9H7NO4 (calculated, isolated molecules, 298.15 K, from a machine-learned potential, ±1 kJ/mol)

| isomer | relative enthalpy (kJ/mol) |
| --- | --- |
| C=C/C=C(/C(=O)c1ccco1)[N+](=O)[O-] | 3.4 |
| C=C/C=C(\C(=O)c1ccco1)[N+](=O)[O-] | 0.0 |